## Calculated bond dissociation enthalpy by substituent (isolated molecules, 298.15 K, ±2 kJ/mol)

substituent: molecule, product, bond dissociation enthalpy (kJ/mol)
- phenoxy: CSC1CCC=C1Oc1ccccc1, CSC1[CH]CC=C1Oc1ccccc1 + [H], 402.2
- isopropenyl: C=C(C)C1=CCCC1SC, C=C(C)C1=CC[CH]C1SC + [H], 400.9
- cyclobutyl: CSC1CCC=C1C1CCC1, CSC1[CH]CC=C1C1CCC1 + [H], 400.6
- nitro: CSC1CCC=C1[N+](=O)[O-], CSC1[CH]CC=C1[N+](=O)[O-] + [H], 403.1
- methoxy: COC1=CCCC1SC, COC1=CC[CH]C1SC + [H], 401.7